# Binding of pairs of molecules (calculated, isolated molecules, best geometry found, against the relaxed molecules far apart, ±0.1 kcal/mol)

pair,interaction energy (kcal/mol),closest contact
COCN with CN (methylamine),-2.3,O···H 2.24 Å
C1CCCC1 (cyclopentane) with CC(C)C (isobutane),-2.3,H···H 2.38 Å
CP(C)C1=CC1 with CSC (dimethyl sulfide),-4.1,H···H 2.31 Å
CC#CC#[N+][O-] with CC=O (acetaldehyde),-4.2,H···O 2.39 Å
N[C@@H]1CSCS1 with c1ccncc1 (pyridine),-4.5,H···N 2.62 Å
CSC[P@@H]SC with ClC(Cl)Cl (chloroform),-5.0,S···H 2.66 Å
C#CN with CS (methanethiol),-5.2,H···S 2.57 Å
C=C(C)C=S with N#Cc1ccccc1 (benzonitrile),-5.3,H···H 2.77 Å
CSC[C@@H](N)O with N (ammonia),-5.7,O···H 2.22 Å
N#CCCO[SiH3] with CO (methanol),-5.7,N···H 2.28 Å
N[C@@H](F)Cl with NC=O (formamide),-8.8,H···O 2.12 Å
CC#CCC=O with CC(=O)O (acetic acid),-9.4,O···H 1.78 Å

18
COCN and CN, interaction energy -2.3 kcal/mol
C 1.221 -2.208 0.333
O 0.892 -0.971 -0.256
C -0.192 -1.113 -1.159
N -0.510 0.182 -1.677
H 0.375 -2.622 0.892
H 1.528 -2.938 -0.421
H 2.048 -2.033 1.015
H 0.101 -1.773 -1.982
H -1.019 -1.590 -0.612
H -1.128 0.679 -1.048
H -0.922 0.121 -2.594
C -0.174 2.552 0.880
N -0.828 1.266 1.123
H -0.916 3.348 0.911
H 0.618 2.796 1.593
H 0.262 2.537 -0.116
H -1.216 1.242 2.055
H -0.140 0.524 1.062

24
CP(C)C1=CC1 and CSC, interaction energy -4.1 kcal/mol
C 1.690 -0.221 -1.865
P -0.017 0.194 -2.393
C -0.910 -1.321 -1.865
C -0.482 1.298 -1.077
C -0.221 2.252 -0.228
C -1.678 1.991 -0.441
H 2.098 -0.966 -2.548
H 1.710 -0.615 -0.850
H 2.312 0.671 -1.929
H -1.982 -1.127 -1.879
H -0.605 -1.649 -0.871
H -0.701 -2.113 -2.583
H 0.504 2.894 0.236
H -2.265 2.685 -1.036
H -2.248 1.459 0.315
C 1.579 -0.118 2.222
S 0.763 -1.674 1.836
C -0.943 -1.125 1.995
H 1.287 0.650 1.508
H 2.651 -0.285 2.152
H 1.336 0.203 3.233
H -1.582 -1.970 1.748
H -1.152 -0.807 3.015
H -1.146 -0.309 1.303